Geometry and vibrations of CC[C@]1(SC)CCC[C@H]2CCCC[C@H]2N1, C13H25NS, calculated (isolated molecules, Å, at the energy minimum)

Vibrational wavenumbers, cm⁻¹: 52, 78, 96, 102, 137, 176, 186, 200, 228, 240, 250, 270, 286, 308, 319, 341, 379, 407, 423, 448, 465, 487, 526, 578, 647, 681, 744, 751, 772, 784, 822, 845, 858, 862, 883, 922, 940, 948, 971, 976, 987, 998, 1014, 1023, 1052, 1058, 1075, 1101, 1104, 1116, 1140, 1145, 1158, 1172, 1196, 1220, 1243, 1257, 1276, 1289, 1306, 1314, 1330, 1337, 1343, 1363, 1366, 1368, 1374, 1384, 1384, 1394, 1397, 1404, 1418, 1420, 1473, 1481, 1482, 1484, 1488, 1491, 1493, 1496, 1498, 1501, 1508, 1511, 1515, 2974, 2988, 3005, 3010, 3013, 3023, 3024, 3031, 3033, 3042, 3045, 3045, 3054, 3065, 3066, 3071, 3078, 3084, 3089, 3116, 3120, 3128, 3138, 3144, 3507
Zero-point energy: 964.4 kJ/mol
Entropy at 298.15 K (vibrations below 60 cm^-1 counted as 60): 513.8 J/(mol K)
Rotational constants (GHz): 0.796, 0.382, 0.376

40
CC[C@]1(SC)CCC[C@H]2CCCC[C@H]2N1
H -1.075 2.258 0.193
C -1.398 1.330 0.679
C 1.003 1.439 1.534
H -2.404 1.519 1.050
C 2.156 -0.807 1.214
H 3.000 -2.387 -1.753
H 3.294 -2.582 0.732
C -0.444 1.061 1.845
H -3.400 2.083 -2.726
C 1.886 -0.544 -1.686
C 0.991 0.258 -0.741
C -2.257 -1.772 1.473
C -3.182 1.711 -1.725
H 1.360 -0.717 -2.628
H 3.966 -1.091 0.094
H -0.365 -1.199 -1.230
C 1.747 0.517 0.571
H -4.043 1.139 -1.383
H -0.500 0.022 2.164
N -0.245 -0.502 -0.506
C -1.920 0.857 -1.748
H -2.038 0.042 -2.466
H 1.259 -1.375 1.471
H 1.468 -2.516 -0.911
H 1.572 1.481 2.467
S -2.811 -0.997 -0.054
C 3.029 -1.630 0.271
H 2.693 -0.607 2.144
H -2.436 -1.137 2.338
H 2.671 1.037 0.289
H 0.777 1.226 -1.212
H -0.773 1.667 2.691
H -1.082 1.466 -2.097
C -1.495 0.240 -0.400
H 1.006 2.455 1.126
H -3.069 2.573 -1.069
H 2.768 0.058 -1.919
C 2.333 -1.866 -1.065
H -2.840 -2.684 1.577
H -1.203 -2.024 1.395